Calculated conformers (isolated molecules, atoms numbered as in the SMILES, hydrogens last, machine-learned potential, ±0.1 kcal/mol):

O=Cc1nnc(B(O)O)c(C#CNO)n1

conformer,shape,ΔE (kcal/mol)
1,O1-C2-C3-N4 180°; N5-C6-B7-O8 -2°; C6-B7-O8-H17 1°; C6-B7-O9-H18 179°; C12-N13-O14-H20 112°; hydrogen bond O8-H···N5 2.19 Å,0.00
2,O1-C2-C3-N4 -178°; N5-C6-B7-O8 -8°; C6-B7-O8-H17 179°; C6-B7-O9-H18 1°; C12-N13-O14-H20 -118°,3.37
3,O1-C2-C3-N4 -180°; N5-C6-B7-O8 54°; C6-B7-O8-H17 -177°; C6-B7-O9-H18 -179°; C12-N13-O14-H20 -117°,7.86
4,O1-C2-C3-N4 -180°; N5-C6-B7-O8 52°; C6-B7-O8-H17 -176°; C6-B7-O9-H18 -179°; C12-N13-O14-H20 119°,7.99
5,O1-C2-C3-N4 -179°; N5-C6-B7-O8 46°; C6-B7-O8-H17 -177°; C6-B7-O9-H18 179°; C12-N13-O14-H20 -113°,8.36

O=Cc1nnc(C(=O)O)o1

conformer,shape,ΔE (kcal/mol)
1,O1-C2-C3-N4 180°; N5-C6-C7-O8 -180°; C6-C7-O9-H12 0°; hydrogen bond O9-H···N5 2.20 Å,0.00
2,O1-C2-C3-N4 180°; N5-C6-C7-O8 -179°; C6-C7-O9-H12 -180°,0.15
3,O1-C2-C3-N4 -180°; N5-C6-C7-O8 1°; C6-C7-O9-H12 180°,0.82
4,O1-C2-C3-N4 0°; N5-C6-C7-O8 -180°; C6-C7-O9-H12 0°; hydrogen bond O9-H···N5 2.20 Å,2.07
5,O1-C2-C3-N4 1°; N5-C6-C7-O8 179°; C6-C7-O9-H12 180°,2.43